## Enthalpies of isomers, computed (gas phase, 298.15 K)

### C12H17N5OS (±0.3 kcal/mol)

{"isomer": "C[C@@H]1C[C@H]2CC[C@@H](NC(=O)c3nc[nH]n3)N[C@@]23S[C@@H]13", "delta_h_relative_to_the_lowest_isomer_listed_kcal_per_mol": 0.0}
{"isomer": "C[C@@H]1C[C@@H]2CC[C@H](NC(=O)c3nc[nH]n3)N[C@]23S[C@H]13", "delta_h_relative_to_the_lowest_isomer_listed_kcal_per_mol": 0.1}

### C8H11NO (±0.5 kcal/mol)

{"isomer": "C#CC/C(CC(C)=O)=N/C", "delta_h_relative_to_the_lowest_isomer_listed_kcal_per_mol": 50.8}
{"isomer": "C#CCC/C(=N\\C)C(C)=O", "delta_h_relative_to_the_lowest_isomer_listed_kcal_per_mol": 49.7}
{"isomer": "CCc1cccnc1OC", "delta_h_relative_to_the_lowest_isomer_listed_kcal_per_mol": 0.0}
{"isomer": "C=CCOC(=N)CC#CC", "delta_h_relative_to_the_lowest_isomer_listed_kcal_per_mol": 54.2}
{"isomer": "N#CC[C@@H]1CC[C@H]1[C@H]1CO1", "delta_h_relative_to_the_lowest_isomer_listed_kcal_per_mol": 45.1}
{"isomer": "NCc1cccc(CO)c1", "delta_h_relative_to_the_lowest_isomer_listed_kcal_per_mol": 2.8}
{"isomer": "CCc1ccc(OC)cn1", "delta_h_relative_to_the_lowest_isomer_listed_kcal_per_mol": 8.0}
{"isomer": "CCc1cnccc1CO", "delta_h_relative_to_the_lowest_isomer_listed_kcal_per_mol": 2.8}
{"isomer": "C(=C\\[C@@H]1CO1)/C=N/C1CC1", "delta_h_relative_to_the_lowest_isomer_listed_kcal_per_mol": 69.3}
{"isomer": "C#CC/C(CCC=C)=N\\O", "delta_h_relative_to_the_lowest_isomer_listed_kcal_per_mol": 85.6}
{"isomer": "C=CC[C@@H](O)/C=C/CC#N", "delta_h_relative_to_the_lowest_isomer_listed_kcal_per_mol": 30.3}
{"isomer": "C=CC[C@@H]1NC(=O)[C@H]1C=C", "delta_h_relative_to_the_lowest_isomer_listed_kcal_per_mol": 30.3}

### C11H11F3 (±0.2 kcal/mol)

{"isomer": "C/C=C(/C)c1ccc(C(F)(F)F)cc1", "delta_h_relative_to_the_lowest_isomer_listed_kcal_per_mol": 0.0}
{"isomer": "C/C=C(\\C)c1ccc(C(F)(F)F)cc1", "delta_h_relative_to_the_lowest_isomer_listed_kcal_per_mol": 0.0}

### C6H10N2O3S (±0.5 kcal/mol)

{"isomer": "C[S@@](=O)C[C@](N)(C#N)CC(=O)O", "delta_h_relative_to_the_lowest_isomer_listed_kcal_per_mol": 1.0}
{"isomer": "CC(=O)C[C@@](N)(C#N)S(C)(=O)=O", "delta_h_relative_to_the_lowest_isomer_listed_kcal_per_mol": 6.7}
{"isomer": "C[S@@](=O)[C@@](N)(C#N)CCC(=O)O", "delta_h_relative_to_the_lowest_isomer_listed_kcal_per_mol": 0.0}
{"isomer": "CC(=O)[C@@](N)(C#N)CS(C)(=O)=O", "delta_h_relative_to_the_lowest_isomer_listed_kcal_per_mol": 7.9}

### C7H7N3O4S2 (±0.7 kcal/mol)

{"isomer": "NCc1cc(S(=O)(=O)c2nncs2)oc1O", "delta_h_relative_to_the_lowest_isomer_listed_kcal_per_mol": 0.0}
{"isomer": "CS(=O)(=O)C#CNS(=O)(=O)c1cncnc1", "delta_h_relative_to_the_lowest_isomer_listed_kcal_per_mol": 25.5}
{"isomer": "CCOc1occc1S(=O)(=O)c1nnsn1", "delta_h_relative_to_the_lowest_isomer_listed_kcal_per_mol": 13.6}

### C10H14O2 (±0.5 kcal/mol)

{"isomer": "C#CC[C@@H]1C(=O)OC[C@H]1C(C)C", "delta_h_relative_to_the_lowest_isomer_listed_kcal_per_mol": 17.5}
{"isomer": "C=C(C)CC(=O)C(=O)CC1CC1", "delta_h_relative_to_the_lowest_isomer_listed_kcal_per_mol": 25.3}
{"isomer": "OCCOCCc1ccccc1", "delta_h_relative_to_the_lowest_isomer_listed_kcal_per_mol": 1.0}
{"isomer": "O=C(O)[C@@H]1C=CCC[C@H]1C1CC1", "delta_h_relative_to_the_lowest_isomer_listed_kcal_per_mol": 0.0}
{"isomer": "C=C/C=C/CO[C@@H](C=C)[C@@H]1CO1", "delta_h_relative_to_the_lowest_isomer_listed_kcal_per_mol": 67.4}